Computed bonds broken and formed (isolated molecules, 298.15 K, bond dissociation enthalpies in kcal/mol, ±0.5 kcal/mol)

CC(N=[N+]=[N-])C1CCC1 + Cl → CC(N=[N+]=[N-])C1CCC1Cl + [H][H]; broken C-H in CC(N=[N+]=[N-])C1CCC1 100.3, Cl-H in Cl 103.0; formed C-Cl in CC(N=[N+]=[N-])C1CCC1Cl 87.8, H-H in [H][H] 104.1; ΔH 203.3 - 191.9 = 11.4 kcal/mol